Electron affinities of radicals, computed (isolated molecules, 298.15 K, machine-learned potential, ±0.6 kcal/mol)

radical	anion	electron affinity (kcal/mol)
CC(=N[O])OC(F)(F)F	CC(=N[O-])OC(F)(F)F	49.5
[C]#Cc1cccc(C(=O)OC(F)(F)F)c1S	[C-]#Cc1cccc(C(=O)OC(F)(F)F)c1S	90.0
C#Cc1cccc(C(=O)OC(F)(F)F)c1[S]	C#Cc1cccc(C(=O)OC(F)(F)F)c1[S-]	69.1